# Isomers (computed, gas phase, 298.15 K)

## C10H16FNO3 (±1 kJ/mol)

isomer: ΔH relative to the lowest isomer listed (kJ/mol)
O=[N+]([O-])[C@H]1C[C@H](F)CC[C@H]2CCC[C@]21O: 24.0
O=[N+]([O-])[C@H]1C[C@H](F)CC[C@@H]2CCC[C@@]21O: 0.0
O=[N+]([O-])[C@H]1C[C@H](F)CC[C@@H]2CCC[C@]21O: 19.5
O=[N+]([O-])[C@H]1C[C@@H](F)CC[C@H]2CCC[C@]21O: 24.9

## C7H8ClN3O3S (±1 kJ/mol)

N[C@H](c1oc2c(c1S)C[C@@H](Cl)N2)[N+](=O)[O-]: 2.6
N[C@H](c1oc2c(c1S)C[C@H](Cl)N2)[N+](=O)[O-]: 0.0

## C13H21NO2S (±3 kJ/mol)

CC(C)(C)CNS(=O)(=O)CCc1ccccc1: 11.4
C#CC(=C)O[C@H](C[C@@]1(S)CC[C@H]1NC)OCC: 405.3
CC(=O)N[C@H]1C[C@H]2CS[C@@H]3OCCCC[C@]23C1: 0.0
O=C(O[C@H]1C[C@H]2CCSC[C@H]21)[C@@H]1CCCCN1: 75.1
C#C[C@H]1CC[C@H]2CCC[C@H](S(N)(=O)=O)C[C@@H]2C1: 160.8
C(=N\[C@H]1CC[C@H]2COC[C@H]2S1)/[C@@H]1CCCCO1: 143.1

## C14H15N (±1 kJ/mol)

C=CC[C@H]1CC[C@H]1c1ccc(C#N)cc1: 7.1
C=CC[C@H]1CC[C@@H]1c1ccc(C#N)cc1: 0.0

## C10H17F2N3OS (±1.1 kJ/mol)

NCC1(/N=C(/F)[C@]2(NO)C[C@@H](F)CS2)CCC1: 12.8
NCC1(/N=C(\F)[C@]2(NO)C[C@H](F)CS2)CCC1: 0.0
NCC1(/N=C(/F)[C@]2(NO)C[C@H](F)CS2)CCC1: 37.4
NCC1(/N=C(\F)[C@]2(NO)C[C@@H](F)CS2)CCC1: 2.9

## C9H15NO (±0.9 kJ/mol)

CC#CCN(C)/C=C\COC: 20.7
CC#CCN(C)/C=C/COC: 0.0

## C11H9FN2 (±3 kJ/mol)

Nc1ccc(-c2cccnc2F)cc1: 0.0
Fc1ccc(Cc2ccccc2)nn1: 118.4

## C6H7NO5 (±0.9 kJ/mol)

O=C1OC[C@H]([C@H]2CO2)[C@H]1[N+](=O)[O-]: 0.0
O=C1OC[C@H]([C@H]2CO2)[C@@H]1[N+](=O)[O-]: 8.0
O=C1OC[C@H]([C@@H]2CO2)[C@@H]1[N+](=O)[O-]: 7.0
O=C1OC[C@H]([C@@H]2CO2)[C@H]1[N+](=O)[O-]: 4.7